## Calculated reaction enthalpies from bond strengths (isolated molecules, 298.15 K, bond dissociation enthalpies in kJ/mol, ±1.8 kJ/mol)

CC(O)CCO + water, O → methanol, CO + OCCCO
Broken: C-C in CC(O)CCO 359, O-H in water, O 496
Formed: C-O in methanol, CO 384, C-H in OCCCO 391
ΔH = 855 - 775 = 80 kJ/mol

CC(O)CCc1ccccc1 + water, O → CC(O)O + ethylbenzene, CCc1ccccc1
Broken: C-C in CC(O)CCc1ccccc1 366, O-H in water, O 496
Formed: C-O in CC(O)O 419, C-H in ethylbenzene, CCc1ccccc1 426
ΔH = 862 - 845 = 17 kJ/mol

CC(O)CN + hydrogen bromide, Br → CC(O)C(N)Br + hydrogen, [H][H]
Broken: C-H in CC(O)CN 392, Br-H in hydrogen bromide, Br 365
Formed: C-Br in CC(O)C(N)Br 293, H-H in hydrogen, [H][H] 435
ΔH = 757 - 728 = 29 kJ/mol